Calculated heats of reaction (isolated molecules, 298.15 K, ±3 kJ/mol)

reaction,reaction enthalpy (kJ/mol),Gibbs energy of reaction (kJ/mol)
C=COC(Br)C=CCN + Br = NCC=CC(Br)OCCBr,-61.2,-16.9
C=COC(Br)C=CCN + BrBr = C=COC(Br)C(Br)C(Br)CN,-113.4,-61.5
C=COC(Br)C=CCN + Br = C=COC(Br)C(Br)CCN,-65.7,-19.2
C=COC(Br)C=CCN + C=CC=C = C=COC(Br)C1CC=CCC1CN,-168.8,-104.6
C=COC(Br)C=CCN + O = C=COC(Br)C(O)CCN,-48.6,1.3
C=COC(Br)C=CCN + [H][H] = CCOC(Br)C=CCN,-125.6,-91.9
C=COC(Br)C=CCN + ClCl = C=COC(Cl)(Br)C=CCN + Cl,-111.4,-110.0
C=COC(Br)C=CCN + C = C=CCN + C=COC(C)Br,13.8,7.1
C=COC(C#CC)C=CC=O + Br = C=COC(C#CC)CC(Br)C=O,-66.2,-20.3
C=COC(C#CC)C=CC=O + OO = C=COC(C#CC)C=CC(=O)O + O,-363.4,-357.8
C=COC(C#CC)C=CC=O + BrBr = CC#CC(C=CC=O)OC(Br)CBr,-120.8,-72.5
C=COC(C#CC)C=CC=O + ClCl = C=COC(C#CCCl)C=CC=O + Cl,-97.6,-94.0
C=COC(C#CC)C=CC=O + C=CC=C = C=COC(C#CC)C1CC=CCC1C=O,-165.3,-101.4
C=COC(C#CC)C=CC=O + [H][H] = C=COC(C#CC)C=CCO,-58.8,-23.4
C=COC(C#CC)C=CC=O + Cl = CC#CC(C=CC=O)OC(C)Cl,-79.8,-35.7
C=COC(C#CC)C=CC=O + C#N = C=COC(C#CC)C=CC(O)C#N,-37.2,9.4
C=COC(C#CC)C=Cc1ccncc1 + C=CC=C = C=COC(C#CC)C1CC=CCC1c1ccncc1,-171.9,-107.4
C=COC(C#CC)C=Cc1ccncc1 + C = C=COC(C#CC)C=C + Cc1ccncc1,25.9,12.9
C=COC(C#CC)C=Cc1ccncc1 + ClCl = C=COC(Cl)(C#CC)C=Cc1ccncc1 + Cl,-122.5,-121.9
C=COC(C#CC)C=Cc1ccncc1 + [H][H] = CC#CC(C=Cc1ccncc1)OCC,-117.9,-84.2
C=COC(C#CC)C=Cc1ccncc1 + C=CC=C = CC#CC(C=Cc1ccncc1)OC1CC=CCC1,-162.4,-99.9
C=COC(C#CC)C=Cc1ccncc1 + Br = CC#CC(C=Cc1ccncc1)OC(C)Br,-87.8,-42.2
C=COC(C#CC)C=Cc1ccncc1 + Br = C=COC(C#CC)C(Br)Cc1ccncc1,-68.2,-21.1
C=COC(C#CC)C=Cc1ccncc1 + BrBr = C=COC(C#CC)C(Br)C(Br)c1ccncc1,-104.8,-52.7
C=COC(C#N)C=CCO + ClCl = C=COC(Cl)(C#N)C=CCO + Cl,-113.6,-112.2
C=COC(C#N)C=CCO + O = N#CC(C=CCO)OCCO,-26.5,20.5
C=COC(C#N)C=CCO + BrBr = C=COC(C#N)C(Br)C(Br)CO,-113.3,-63.8
C=COC(C#N)C=CCO + C = C=COCC#N + CC=CCO,14.9,6.3
C=COC(C#N)C=CCO + BrBr = N#CC(C=CCO)OC(Br)CBr,-117.6,-68.5
C=COC(C#N)C=CCO + C=CC=C = C=COC(C#N)C1CC=CCC1CO,-179.8,-114.5
C=COC(C#N)C=CCO + Cl = CC(Cl)OC(C#N)C=CCO,-80.9,-36.3
C=COC(C#N)C=CCO + [H][H] = C=COC(C#N)CCCO,-133.0,-91.9
C=COC(C)C=CCOC + BrBr = COCC=CC(C)OC(Br)CBr,-120.0,-73.8
C=COC(C)C=CCOC + ClCl = C=COC(C)(Cl)C=CCOC + Cl,-135.1,-134.0
C=COC(C)C=CCOC + C=CC=C = COCC=CC(C)OC1CC=CCC1,-158.2,-96.6
C=COC(C)C=CCOC + O = COCC=CC(C)OCCO,-26.4,18.8
C=COC(C)C=CCOC + [H][H] = CCOC(C)C=CCOC,-115.9,-83.9
C=COC(C)C=CCOC + BrBr = C=COC(C)C(Br)C(Br)COC,-113.9,-67.3
C=COC(C)C=CCOC + ClCl = C=COC(C)C=CCOCCl + Cl,-134.9,-131.2
C=COC(C)C=CCOC + O = COCC=CC(C)OC(C)O,-67.2,-21.8
C=COC(C)C=CF + BrBr = CC(C=CF)OC(Br)CBr,-117.1,-70.2
C=COC(C)C=CF + O = CC(C=CF)OCCO,-25.5,18.8
C=COC(C)C=CF + O = CC(O)OC(C)C=CF,-69.9,-24.5
C=COC(C)C=CF + Br = CC(Br)OC(C)C=CF,-85.2,-41.1
C=COC(C)C=CF + C=CC=C = CC(C=CF)OC1CC=CCC1,-157.9,-97.7
C=COC(C)C=CF + C = C=COCC + CC=CF,16.4,5.7
C=COC(C)C=CF + BrBr = C=COC(C)C(Br)C(F)Br,-105.8,-57.3
C=COC(C)C=CF + Cl = C=COC(C)CC(F)Cl,-72.7,-27.9